Bond lengths and angles (computed, gas phase, atoms numbered as in the SMILES, hydrogens last)

FC[C@@H]1CCC=C[C@H]1c1ccncc1

bond	length (Å)
F1-C2	1.394
C2-C3	1.511
C3-C4	1.525
C4-C5	1.523
C5-C6	1.500
C6=C7	1.334
C7-C8	1.508
C8-C9	1.509
C9:C10	1.393
C10:C11	1.388
C11:N12	1.337
N12:C13	1.335
C13:C14	1.391
C8-C3	1.539
C14:C9	1.391

angle	value (degrees)
F1-C2-C3	110.0
C2-C3-C4	111.9
C2-C3-C8	111.8
C4-C3-C8	110.1
C3-C4-C5	111.0
C4-C5-C6	111.5
C5-C6-C7	123.4
C6-C7-C8	124.0
C7-C8-C9	111.3
C7-C8-C3	110.7
C9-C8-C3	110.9
C8-C9-C10	121.4
C8-C9-C14	121.5
C10-C9-C14	117.1

N#CCNC(=O)OCF

bond	length (Å)
N1#C2	1.156
C2-C3	1.473
C3-N4	1.439
N4-C5	1.358
C5=O6	1.202
C5-O7	1.363
O7-C8	1.398
C8-F9	1.365

angle	value (degrees)
N1-C2-C3	178.6
C2-C3-N4	112.8
C3-N4-C5	119.7
N4-C5-O6	125.7
N4-C5-O7	109.2
O6-C5-O7	125.1
C5-O7-C8	114.9
O7-C8-F9	109.1

CC(C)(C)[C@@H](COc1ccccc1)N=O

bond	length (Å)
C1-C2	1.530
C2-C3	1.528
C2-C4	1.529
C2-C5	1.545
C5-C6	1.514
C6-O7	1.415
O7-C8	1.363
C8:C9	1.391
C9:C10	1.395
C10:C11	1.386
C11:C12	1.395
C12:C13	1.384
C5-N14	1.491
N14=O15	1.206
C13:C8	1.396

angle	value (degrees)
C1-C2-C3	108.4
C1-C2-C4	109.4
C1-C2-C5	108.9
C3-C2-C4	109.8
C3-C2-C5	108.5
C4-C2-C5	111.7
C2-C5-C6	114.0
C2-C5-N14	108.9
C6-C5-N14	105.6
C5-C6-O7	106.6
C6-O7-C8	117.1
O7-C8-C9	124.3
O7-C8-C13	115.5
C9-C8-C13	120.2